## Calculated bond strengths of NCC(F)C1SCCS1 (isolated molecules, 298.15 K, some bonds left out, ±0.02 eV)

bond	radicals formed	bond dissociation enthalpy (eV)
C-N	[NH2] + [CH2]C(F)C1SCCS1	3.791
C-C	[CH2]N + F[CH]C1SCCS1	3.651
C-F	NC[CH]C1SCCS1 + [F]	4.927
N-H	[NH]CC(F)C1SCCS1 + [H]	4.386
C-H	N[CH]C(F)C1SCCS1 + [H]	3.971
C-H	NC[C](F)C1SCCS1 + [H]	4.256
C-H	NCC(F)[C]1SCCS1 + [H]	3.762
C-H	NCC(F)C1S[CH]CS1 + [H]	3.986